Calculated binding of pairs of molecules (gas phase, best geometry found, against the relaxed molecules far apart, from a machine-learned potential, ±0.1 kcal/mol):

{"pair": "[SiH3]/C=C/CCl with trimethylamine (CN(C)C)", "energy_gained_on_contact_kcal_per_mol": 5.9, "closest_contact": "H···H 2.45 Å"}
{"pair": "toluene (Cc1ccccc1) with fluorine (FF)", "energy_gained_on_contact_kcal_per_mol": 1.5, "closest_contact": "C···F 2.93 Å"}
{"pair": "OB(O)CCF with dimethyl sulfide (CSC)", "energy_gained_on_contact_kcal_per_mol": 3.8, "closest_contact": "H···S 2.43 Å"}
{"pair": "CCCCBr with acetylene (C#C)", "energy_gained_on_contact_kcal_per_mol": 3.0, "closest_contact": "H···H 2.70 Å"}
{"pair": "C=C([SiH3])C1CC1 with benzonitrile (N#Cc1ccccc1)", "energy_gained_on_contact_kcal_per_mol": 4.4, "closest_contact": "H···H 2.79 Å"}
{"pair": "methylammonium (C[NH3+]) with acetamide (CC(N)=O)", "energy_gained_on_contact_kcal_per_mol": 30.3, "closest_contact": "H···O 1.57 Å"}